**Geometry, computed (gas phase, Å, at the energy minimum)**

30
C13H13NO3
H -0.106 2.348 -3.282
H -0.914 -3.696 2.094
C -2.429 -1.513 2.107
C -1.355 -1.153 -0.105
O 1.816 4.690 0.019
C 1.196 2.390 0.338
C 0.639 1.226 -0.192
C -1.952 -2.172 0.887
H 1.371 -2.557 1.312
C 0.385 -2.097 1.347
H 0.302 -1.539 2.281
C 1.279 3.529 -0.446
O 0.666 -2.352 -1.787
C 0.262 2.363 -2.267
H -1.809 -0.169 -0.021
C -0.761 -3.088 1.206
H -0.594 -3.745 0.352
H 2.085 4.570 0.932
H -0.290 0.320 -1.926
C 0.161 1.201 -1.497
H 2.058 -1.166 -0.926
C 0.814 3.524 -1.760
H 0.890 4.423 -2.353
C 1.026 -1.558 -0.955
C 0.155 -1.090 0.201
N -2.781 -0.990 3.077
H 1.557 2.378 1.358
H -1.501 -1.526 -1.117
O 0.622 0.164 0.672
H -2.790 -2.714 0.452

Structure: N#C[C@@H]1CC[C@](C=O)(Oc2cccc(O)c2)C1